Computed geometry and vibrations (isolated molecules, Å, at the energy minimum)

**C[C@]1(F)CCC[C@@H]1S(C)(=O)=O, C7H13FO2S**

24
C[C@]1(F)CCC[C@@H]1S(C)(=O)=O
H -1.8902 -0.3476 -1.8038
C 0.0038 -1.4168 -1.8744
H -0.2380 1.3515 -0.9879
H -1.4417 -1.9446 1.3939
C -0.9179 -0.3544 0.0872
H -0.3462 2.9877 1.1288
H -0.0818 -1.3913 -2.9577
H 0.3165 -2.4224 -1.6002
O 1.9164 0.3456 1.5740
O 2.1057 2.2515 -0.0012
F -1.9635 0.4538 0.5462
H 0.2584 -1.9648 0.8919
H 1.4945 0.1986 -2.1518
H -0.4857 1.6249 2.2798
C 0.2205 0.5355 -0.4255
H -0.2718 -0.8115 2.1013
H 1.8287 -0.8601 -0.7939
S 1.2902 1.3397 0.7488
H -1.9649 -1.9207 -1.0061
C 0.1966 2.2875 1.7572
C -1.3274 -1.0603 -1.2002
C 1.0310 -0.3764 -1.3561
H 0.8366 2.8196 2.4574
C -0.5698 -1.3251 1.1922

Frequencies (harmonic, cm-1): 61, 82, 140, 158, 190, 211, 232, 258, 272, 287, 346, 352, 422, 480, 516, 549, 561, 622, 714, 778, 792, 850, 899, 926, 956, 972, 974, 989, 1032, 1047, 1062, 1096, 1161, 1180, 1215, 1230, 1257, 1265, 1310, 1326, 1341, 1348, 1356, 1358, 1375, 1430, 1457, 1461, 1486, 1491, 1503, 1511, 1526, 3058, 3061, 3066, 3068, 3074, 3082, 3113, 3126, 3138, 3144, 3157, 3171, 3185
Zero-point energy: 525.5 kJ/mol
Entropy at 298.15 K (vibrations below 60 cm^-1 counted as 60): 438.1 J/(mol K)
Rotational constants (GHz): 1.516, 0.836, 0.698

**CC(=O)c1cccc(/N=C/[C@H]2CCCNCN2)c1, C14H19N3O**

37
CC(=O)c1cccc(/N=C/[C@H]2CCCNCN2)c1
H 1.3616 2.9768 -4.2433
H -2.7621 -0.5602 3.1952
H 0.2007 -3.0888 3.2153
H -3.9149 -1.1349 0.9138
C -2.4201 -0.2789 2.1966
C -2.7977 -2.7519 1.7474
H -1.2150 -2.2406 3.8115
H -3.3800 -2.7884 2.6731
N 0.2811 0.2130 0.1261
O 3.7815 2.6407 -4.1072
H 5.5916 1.4557 -2.8935
C -0.2003 2.2927 -2.9232
C -0.8971 -0.0552 2.2373
H 2.6168 0.5675 -0.9272
C -2.8761 -1.3310 1.1897
H 4.6912 1.5452 -1.3630
H -0.9539 1.6890 0.8827
C 0.5286 0.9697 -1.0404
H -1.0013 2.7497 -3.4869
C 1.8439 1.0671 -1.4935
C -0.4961 1.5714 -1.7686
H 0.4525 -1.3962 1.5457
C 4.6489 1.2317 -2.4058
C -0.5075 0.6953 0.9980
H 4.4733 0.1559 -2.4190
H -1.5215 1.4523 -1.4449
C 1.1109 2.4198 -3.3527
H -2.2848 -1.2607 0.2721
H -2.8861 0.6867 1.9831
N -0.0728 -1.2345 2.3949
H -0.9760 -3.4711 1.1828
H -3.2750 -3.4429 1.0519
N -1.4753 -3.2751 2.0408
C 3.5443 1.9535 -3.1346
C -0.6391 -2.4647 2.9124
H -0.7156 0.6378 3.0705
C 2.1410 1.8037 -2.6368

Frequencies (harmonic, cm-1): 21, 33, 46, 52, 88, 108, 158, 174, 183, 204, 230, 274, 288, 315, 344, 358, 369, 402, 429, 460, 498, 509, 528, 560, 604, 621, 640, 670, 688, 706, 726, 761, 800, 814, 864, 874, 909, 921, 933, 939, 969, 976, 990, 1004, 1013, 1017, 1048, 1062, 1079, 1094, 1100, 1110, 1140, 1176, 1179, 1202, 1216, 1234, 1264, 1304, 1304, 1315, 1323, 1340, 1345, 1368, 1376, 1387, 1392, 1397, 1406, 1408, 1463, 1478, 1479, 1485, 1488, 1489, 1506, 1512, 1517, 1541, 1624, 1649, 1706, 1747, 2963, 3017, 3021, 3026, 3033, 3047, 3052, 3067, 3070, 3083, 3101, 3119, 3167, 3181, 3198, 3206, 3216, 3526, 3531
Zero-point energy: 831.1 kJ/mol
Entropy at 298.15 K (vibrations below 60 cm^-1 counted as 60): 547.0 J/(mol K)
Rotational constants (GHz): 0.978, 0.168, 0.155

**CCOCC#Cc1nncs1, C7H8N2OS**

19
CCOCC#Cc1nncs1
C 0.8284 -0.9871 3.3004
H 1.8002 -1.4727 3.3720
H 1.0461 -0.4462 1.2257
C -0.9232 -0.9600 -4.7172
C -0.5129 1.0501 -0.2093
N 0.6181 -0.4428 -3.2141
H -1.3186 -1.3405 -5.6447
S -1.9178 -0.2873 -3.4966
H 0.2821 2.3548 1.2269
C 0.8394 0.0304 2.1882
C -0.4638 -0.0383 -2.5971
H 0.6050 -0.5101 4.2524
H 1.6070 0.7938 2.3587
O -0.4376 0.6532 2.1523
H -1.4731 2.1494 1.2982
N 0.3481 -0.9758 -4.4386
C -0.5320 1.6263 1.1424
C -0.4694 0.5496 -1.3077
H 0.0739 -1.7470 3.1081

Frequencies (harmonic, cm-1): 4, 39, 65, 86, 114, 189, 250, 272, 301, 344, 411, 450, 476, 565, 622, 630, 675, 774, 822, 828, 865, 912, 944, 1027, 1050, 1058, 1150, 1159, 1191, 1227, 1259, 1303, 1313, 1389, 1408, 1425, 1442, 1471, 1488, 1493, 1510, 1534, 2301, 2996, 3007, 3044, 3052, 3110, 3133, 3138, 3246
Zero-point energy: 374.2 kJ/mol
Entropy at 298.15 K (vibrations below 60 cm^-1 counted as 60): 446.6 J/(mol K)
Rotational constants (GHz): 2.421, 0.356, 0.334

**C=C(C)/C=C/[C@H]1C[C@H]1C1CC1, C11H16**

27
C=C(C)/C=C/[C@H]1C[C@H]1C1CC1
C -0.3334 -0.6127 3.2647
H 1.2918 -0.1640 -0.9121
C 0.7767 -0.5954 -1.7596
C -0.0512 0.7353 2.6708
H 1.2214 -0.9304 -3.9032
H -1.3458 -0.8576 0.8921
H -2.5409 0.1909 -1.1077
H -1.0533 -0.4334 -2.9143
H 0.0296 -0.6645 4.2884
H 0.1495 -1.4009 2.6857
H 1.6590 -2.5919 -1.3200
C 1.6361 -1.0332 -2.9110
H 0.1864 -2.6359 -2.3900
C 1.0130 -2.0593 -2.0009
C -0.8371 1.4292 -1.7445
H -0.2292 1.9854 0.9092
C -0.4636 0.9985 1.2936
C 0.5708 1.6936 3.3742
H 2.7017 -0.8762 -2.8449
C -0.5660 -0.0197 -2.0394
H 0.7736 2.6616 2.9364
H 0.8862 1.5293 4.3948
H -0.0253 1.9881 -1.3015
C -1.0977 0.1236 0.5013
C -1.4924 0.3695 -0.9030
H -1.4562 1.9924 -2.4260
H -1.4037 -0.8225 3.2671

Frequencies (harmonic, cm-1): 31, 45, 73, 133, 163, 193, 218, 226, 264, 304, 400, 413, 484, 490, 543, 602, 716, 748, 801, 816, 830, 851, 855, 875, 904, 922, 950, 971, 993, 997, 1012, 1037, 1048, 1066, 1068, 1071, 1075, 1121, 1134, 1140, 1202, 1210, 1225, 1255, 1295, 1317, 1335, 1351, 1406, 1415, 1449, 1461, 1473, 1489, 1500, 1505, 1525, 1661, 1701, 3035, 3097, 3131, 3138, 3140, 3142, 3144, 3145, 3147, 3152, 3155, 3170, 3225, 3232, 3236, 3239
Zero-point energy: 627.3 kJ/mol
Entropy at 298.15 K (vibrations below 60 cm^-1 counted as 60): 447.4 J/(mol K)
Rotational constants (GHz): 1.806, 0.554, 0.497

**C=C(C)/C=C\[C@H]1C[C@H]1C1CC1, C11H16**

27
C=C(C)/C=C\[C@H]1C[C@H]1C1CC1
C -0.9171 0.5222 3.5896
H -1.1246 -1.3414 -0.0502
C -0.5000 1.2483 1.1381
C -1.2238 -0.6915 2.7570
H 2.1529 0.7077 -0.7539
H -1.6710 1.2951 3.6246
C 1.5762 -1.0936 -3.6699
C 1.4363 -0.5883 -2.2619
C 0.4116 -1.2601 -1.4461
H -2.1908 -0.7331 2.2797
H 2.9771 0.8443 -2.4058
H 2.3744 -0.5767 -4.1982
C 2.2261 0.3799 -1.7811
H 1.7964 -2.1625 -3.6707
H -2.5460 0.5230 0.6575
C -0.5603 0.7506 -0.2958
C -0.2235 0.3168 2.2708
H -0.0278 2.2173 1.2477
H 0.8091 -0.0029 2.3353
C -0.4395 -0.6894 -0.5795
H -0.3493 0.3921 4.4978
H -0.1114 1.4039 -1.0301
H -2.1992 2.2134 0.0819
C -1.8011 1.2604 0.3953
H 0.3241 -2.3309 -1.5997
H 0.6455 -0.9591 -4.2224
H -0.8444 -1.6454 3.0899

Frequencies (harmonic, cm-1): 24, 56, 60, 109, 135, 187, 220, 272, 297, 338, 364, 414, 480, 499, 601, 655, 719, 730, 788, 795, 809, 842, 857, 890, 908, 917, 931, 965, 986, 993, 1007, 1030, 1048, 1064, 1069, 1079, 1116, 1132, 1144, 1157, 1168, 1203, 1217, 1253, 1275, 1280, 1350, 1390, 1411, 1437, 1445, 1468, 1473, 1488, 1500, 1502, 1520, 1677, 1690, 3030, 3092, 3128, 3136, 3137, 3142, 3144, 3145, 3147, 3153, 3163, 3181, 3229, 3233, 3236, 3243
Zero-point energy: 627.9 kJ/mol
Entropy at 298.15 K (vibrations below 60 cm^-1 counted as 60): 448.1 J/(mol K)
Rotational constants (GHz): 2.556, 0.508, 0.501

**C[C@H](OC[C@H]1CCCC[C@H]1C(N)=O)C1CCCCCC1, C17H31NO2**

51
C[C@H](OC[C@H]1CCCC[C@H]1C(N)=O)C1CCCCCC1
C 2.5901 0.5378 -0.9493
H -1.3659 -1.8539 -1.8529
H -3.8920 0.4783 3.6727
H -3.3457 1.2633 -0.6281
H -3.5938 0.0633 0.6099
O 0.3005 -0.2661 -0.8025
H -0.3658 0.7101 2.2698
H -2.8428 -1.2369 -1.1104
C -1.5558 0.7597 0.4518
O 2.9688 1.0038 -4.1089
H 0.9764 1.4887 0.0700
N 1.1385 -0.2793 -3.7753
C 3.1735 -0.0330 0.3489
H -2.8817 -1.0031 2.1831
H -0.4735 -0.8195 1.4577
C 3.3319 -2.3365 -0.6196
H 0.8130 1.5177 -1.6913
H -4.6313 1.9947 1.4796
C -2.8597 2.1003 2.7022
C -3.0676 0.9927 0.3946
H -1.7048 -1.0490 3.4591
H 4.2604 0.0865 0.3117
H 3.0241 -2.4291 -2.7595
H 1.5936 -2.0260 -1.8182
H -1.5868 -1.9795 -0.1087
H 3.0788 1.5000 -1.1322
H -3.3328 2.8555 3.3331
H 0.5743 -0.7280 -3.0749
H -1.0937 1.7497 0.4029
C 2.8619 -1.5098 0.5707
C -1.7689 -1.3467 -0.9769
H 3.1117 -3.3933 -0.4622
C -2.8631 0.7672 3.4454
H -1.3254 0.6357 -1.6755
C 1.1143 0.8948 -0.8395
H -2.3731 0.9270 4.4079
H 1.7869 -1.6444 0.7014
H 3.3489 -1.8509 1.4857
H 2.8208 0.5644 1.1930
C 2.3721 0.1876 -3.4290
H 4.4186 -2.2481 -0.7168
C -2.1543 -0.3893 2.7150
H 0.6792 0.1911 -4.5350
C -3.5518 2.0932 1.3429
C -1.0992 0.0023 -0.8048
H 4.0399 -0.2656 -2.2776
H -1.8255 2.4282 2.5722
H -3.3876 3.0658 0.8728
C 2.6660 -1.8545 -1.9035
C -1.0624 0.0535 1.7430
C 2.9605 -0.3703 -2.1447

Frequencies (harmonic, cm-1): 16, 22, 45, 49, 66, 79, 94, 124, 138, 179, 191, 206, 232, 238, 256, 267, 294, 317, 326, 333, 360, 374, 389, 407, 420, 442, 475, 496, 524, 544, 546, 581, 598, 623, 715, 735, 744, 788, 798, 801, 825, 836, 858, 870, 875, 891, 915, 921, 936, 962, 985, 993, 1000, 1007, 1018, 1040, 1048, 1070, 1077, 1084, 1088, 1106, 1114, 1119, 1123, 1144, 1163, 1169, 1179, 1187, 1211, 1230, 1235, 1237, 1266, 1272, 1276, 1287, 1297, 1308, 1324, 1332, 1342, 1349, 1356, 1358, 1373, 1374, 1376, 1381, 1385, 1386, 1388, 1392, 1400, 1402, 1403, 1408, 1414, 1424, 1439, 1485, 1485, 1487, 1491, 1494, 1495, 1500, 1501, 1505, 1506, 1516, 1523, 1530, 1628, 1754, 2955, 2984, 3013, 3015, 3018, 3020, 3026, 3029, 3030, 3031, 3034, 3038, 3040, 3045, 3046, 3047, 3048, 3059, 3060, 3061, 3074, 3075, 3077, 3083, 3091, 3098, 3105, 3117, 3136, 3574, 3710
Zero-point energy: 1230.4 kJ/mol
Entropy at 298.15 K (vibrations below 60 cm^-1 counted as 60): 614.3 J/(mol K)
Rotational constants (GHz): 0.605, 0.182, 0.164